**Reaction enthalpies from bond strengths (calculated, isolated molecules, 298.15 K, bond dissociation enthalpies in kJ/mol, ±2 kJ/mol)**

OCC1COCO1 + OO (hydrogen peroxide) → OC(O)C1COCO1 + O (water): ΔH -300 kJ/mol
  broken: C-H in OCC1COCO1 399, O-O in OO (hydrogen peroxide) 210
  formed: C-O in OC(O)C1COCO1 413, H-O in O (water) 496

C=C(C)C1=NOCC1 + [H][H] (hydrogen) → C=CC (propene) + C1=NOCC1: ΔH 6 kJ/mol
  broken: C-C in C=C(C)C1=NOCC1 494, H-H in [H][H] (hydrogen) 435
  formed: C-H in C=CC (propene) 450, C-H in C1=NOCC1 473